Acidities of CC(=O)c1ccoc1 (computed, isolated molecules, 298.15 K, ±1.9 kJ/mol)

| ion formed | atom | deprotonation enthalpy (kJ/mol) |
| --- | --- | --- |
| [CH2-]C(=O)c1ccoc1 | C | 1521.8 |